Reaction enthalpies from bond strengths (calculated, isolated molecules, 298.15 K, bond dissociation enthalpies in kJ/mol, from a machine-learned potential, ±2 kJ/mol)

COS(=O)(=O)OCc1ccco1 + O (water) → Oc1ccco1 (2-hydroxyfuran) + COS(=O)(=O)OC (dimethyl sulfate); broken C-C in COS(=O)(=O)OCc1ccco1 469.8, O-H in O (water) 496.4; formed C-O in Oc1ccco1 (2-hydroxyfuran) 493.6, C-H in COS(=O)(=O)OC (dimethyl sulfate) 423.6; ΔH 966.2 - 917.2 = 49.0 kJ/mol